## Isomers, computed (gas phase, 298.15 K)

### C19H22N2 (±1.3 kJ/mol)

isomer	relative enthalpy (kJ/mol)
CNc1cccc([C@@H](C)[C@@H](C#N)[C@@H](C)c2ccccc2)c1	7
CNc1cccc([C@@H](C)[C@H](C#N)[C@@H](C)c2ccccc2)c1	3
CNc1cccc([C@@H](C)[C@@H](C#N)[C@H](C)c2ccccc2)c1	0
CNc1cccc([C@@H](C)[C@H](C#N)[C@H](C)c2ccccc2)c1	0

### C9H14N2O2 (±2 kJ/mol)

isomer	relative enthalpy (kJ/mol)
NNCO[C@@H]1CCc2occc2C1	178
c1ncc(OC[C@@H]2CCCNC2)o1	111
N#C[C@@H]1COC[C@@H]2CCOCN[C@H]21	109
CCO[C@@H]1c2c[nH]cc2[C@H](O)[C@@H]1N	89
C=C[C@@H](N/C=C\NC(C)=O)C(C)=O	84
COC(=O)c1cc(C(C)(C)C)[nH]n1	11
CC(=O)N[C@@H]1CC(=O)N(C2CC2)C1	7
NC[C@@H](O)[C@@H](O)c1ccc(N)cc1	0

### C10H15FN2O4 (±1.1 kJ/mol)

isomer	relative enthalpy (kJ/mol)
CO/C(=C\[C@@H]1CNC[C@@](F)([N+](=O)[O-])C1)C(C)=O	8
CO/C(=C\[C@@H]1CNC[C@](F)([N+](=O)[O-])C1)C(C)=O	6
CO/C(=C/[C@@H]1CNC[C@@](F)([N+](=O)[O-])C1)C(C)=O	3
CO/C(=C/[C@@H]1CNC[C@](F)([N+](=O)[O-])C1)C(C)=O	0

### C8H6N2O2 (±2 kJ/mol)

isomer	relative enthalpy (kJ/mol)
N#CCc1ccc([N+](=O)[O-])cc1	307
CC#C[C@@H]1C(=O)NC(=O)[C@H]1C#N	139
CC(=O)Oc1ccc(C#N)cn1	33
N#Cc1cccnc1CC(=O)O	0

### C6H12OS (±0.8 kJ/mol)

isomer	relative enthalpy (kJ/mol)
C[C@@H]1CC[C@@H]1[S@@](C)=O	11
C[C@@H]1CC[C@@H]1[S@](C)=O	8
C[C@@H]1CC[C@H]1[S@](C)=O	2
C[C@@H]1CC[C@H]1[S@@](C)=O	0

### C4H9NS (±1.2 kJ/mol)

isomer	relative enthalpy (kJ/mol)
CS[C@@H]1C[N@@]1C	150
C=CCNCS	100
CN1CCCS1	88
C=CCSCN	81
C/N=C/CSC	72
SN1CCCC1	71
S[C@@H]1CCNC1	43
CC/C(S)=N/C	39
C1CNCSC1	27
C[C@@H]1CNCS1	26
N[C@@H]1CCSC1	5
N[C@@H]1CCCS1	0

### C15H19N5O3S (±1.4 kJ/mol)

isomer	relative enthalpy (kJ/mol)
CC(=O)N(C#N)[C@@H]1C[C@](Cc2ccccc2)(C(N)=O)N[C@](O)(S)N1	11
CC(=O)N(C#N)[C@@H]1C[C@@](Cc2ccccc2)(C(N)=O)N[C@](O)(S)N1	8
CC(=O)N(C#N)[C@@H]1C[C@@](Cc2ccccc2)(C(N)=O)N[C@@](O)(S)N1	0

### C9H10O2S (±0.9 kJ/mol)

isomer	relative enthalpy (kJ/mol)
C=C/C=C(\C(=O)C#CC)[S@@](C)=O	0
C=C/C=C(/C(=O)C#CC)[S@@](C)=O	0